Acidities, calculated (isolated molecules, 298.15 K, ±0.02 eV)

**O=C(O)C=CCF**

| ion formed | atom | deprotonation enthalpy (eV) |
| --- | --- | --- |
| O=C([O-])C=CCF | O | 14.695 |

**CS(=O)(=O)C=CCO**

| ion formed | atom | deprotonation enthalpy (eV) |
| --- | --- | --- |
| CS(=O)(=O)C=CC[O-] | O | 15.525 |
| [CH2-]S(=O)(=O)C=CCO | C | 15.592 |

**C#CCC(=O)Cl**

| ion formed | atom | deprotonation enthalpy (eV) |
| --- | --- | --- |
| C#C[CH-]C(=O)Cl | C | 14.508 |
| [C-]#CCC(=O)Cl | C | 15.982 |

**CCSCC(=O)OC**

| ion formed | atom | deprotonation enthalpy (eV) |
| --- | --- | --- |
| CCS[CH-]C(=O)OC | C | 15.556 |

**CNC(=O)CC(=O)O**

| ion formed | atom | deprotonation enthalpy (eV) |
| --- | --- | --- |
| CNC(=O)CC(=O)[O-] | O | 14.366 |
| C[N-]C(=O)CC(=O)O | N | 14.650 |
| CNC(=O)[CH-]C(=O)O | C | 14.814 |